# Geometry of O=N[C@H](CCO)CC(=O)O, C5H9NO4, calculated (isolated molecules, Å, at the energy minimum)

19
O=N[C@H](CCO)CC(=O)O
O 2.41 -2.13 -0.79
N 1.66 -1.90 0.12
C 0.71 -0.78 -0.19
C 1.41 0.49 0.29
C 0.59 1.76 0.10
O 0.32 2.04 -1.26
C -0.58 -1.10 0.54
C -1.80 -0.49 -0.09
O -1.84 0.15 -1.11
O -2.91 -0.75 0.63
H 0.56 -0.75 -1.27
H 2.34 0.59 -0.26
H 1.66 0.38 1.35
H -0.34 1.71 0.68
H 1.16 2.60 0.48
H -0.41 1.47 -1.53
H -0.55 -0.79 1.59
H -0.75 -2.18 0.56
H -3.65 -0.34 0.16

Rotational constants (GHz): 1.538, 1.013, 0.715